Conformers, computed (gas phase, atoms numbered as in the SMILES, hydrogens last, machine-learned potential, ±0.4 kJ/mol):

C=C[C@@H](O/C=C/CCO)B(O)O:

conformer  shape                                                                                    energy above the lowest (kJ/mol)
1          C1-C2-C3-O4 138°; C2-C3-O4-C5 -178°; C3-O4-C5-C6 7°; C5-C6-C7-C8 111°; C6-C7-C8-O9 -61°  0.00
2          C1-C2-C3-O4 -6°; C2-C3-O4-C5 -169°; C3-O4-C5-C6 -1°; C5-C6-C7-C8 113°; C6-C7-C8-O9 177°  4.17
3          C1-C2-C3-O4 137°; C2-C3-O4-C5 -169°; C3-O4-C5-C6 -1°; C5-C6-C7-C8 119°; C6-C7-C8-O9 63°  8.08

C=C[C@@H](O/C=C\CCO)B(O)O:

conformer  shape                                                                                                                    energy above the lowest (kJ/mol)
1          C1-C2-C3-O4 116°; C2-C3-O4-C5 74°; C3-O4-C5-C6 157°; C5-C6-C7-C8 -78°; C6-C7-C8-O9 61°; hydrogen bond O12-H···O9 1.82 Å  0.00
2          C1-C2-C3-O4 135°; C2-C3-O4-C5 75°; C3-O4-C5-C6 158°; C5-C6-C7-C8 -80°; C6-C7-C8-O9 62°; hydrogen bond O12-H···O9 1.86 Å  4.35
3          C1-C2-C3-O4 127°; C2-C3-O4-C5 -67°; C3-O4-C5-C6 170°; C5-C6-C7-C8 82°; C6-C7-C8-O9 60°                                   4.98

C=C[C@@H](O/C=C/CCO)C(C)(C)C:

conformer  shape                                                                                      energy above the lowest (kJ/mol)
1          C1-C2-C3-O4 -11°; C2-C3-O4-C5 -81°; C3-O4-C5-C6 7°; C5-C6-C7-C8 108°; C6-C7-C8-O9 -62°     0.00
2          C1-C2-C3-O4 123°; C2-C3-O4-C5 -70°; C3-O4-C5-C6 175°; C5-C6-C7-C8 108°; C6-C7-C8-O9 -63°   1.03
3          C1-C2-C3-O4 134°; C2-C3-O4-C5 -76°; C3-O4-C5-C6 -1°; C5-C6-C7-C8 -115°; C6-C7-C8-O9 -173°  6.53
4          C1-C2-C3-O4 -11°; C2-C3-O4-C5 -81°; C3-O4-C5-C6 7°; C5-C6-C7-C8 108°; C6-C7-C8-O9 59°      6.55

C=C[C@@H](O/C=C\CCO)C(C)(C)C:

conformer  shape                                                                                    energy above the lowest (kJ/mol)
1          C1-C2-C3-O4 -10°; C2-C3-O4-C5 -77°; C3-O4-C5-C6 164°; C5-C6-C7-C8 80°; C6-C7-C8-O9 -73°  0.00
2          C1-C2-C3-O4 122°; C2-C3-O4-C5 -71°; C3-O4-C5-C6 159°; C5-C6-C7-C8 80°; C6-C7-C8-O9 -73°  0.20
3          C1-C2-C3-O4 -6°; C2-C3-O4-C5 -78°; C3-O4-C5-C6 177°; C5-C6-C7-C8 2°; C6-C7-C8-O9 -67°    0.21
4          C1-C2-C3-O4 119°; C2-C3-O4-C5 -83°; C3-O4-C5-C6 143°; C5-C6-C7-C8 -34°; C6-C7-C8-O9 80°  5.22
5          C1-C2-C3-O4 124°; C2-C3-O4-C5 -70°; C3-O4-C5-C6 177°; C5-C6-C7-C8 96°; C6-C7-C8-O9 178°  6.96

C=C[C@@H](O/C=C/CCO)C(C)C:

conformer  shape                                                                                      energy above the lowest (kJ/mol)
1          C1-C2-C3-O4 -14°; C2-C3-O4-C5 -77°; C3-O4-C5-C6 4°; C5-C6-C7-C8 -103°; C6-C7-C8-O9 -56°    0.00
2          C1-C2-C3-O4 141°; C2-C3-O4-C5 -73°; C3-O4-C5-C6 -2°; C5-C6-C7-C8 -115°; C6-C7-C8-O9 -174°  1.85
3          C1-C2-C3-O4 140°; C2-C3-O4-C5 -75°; C3-O4-C5-C6 1°; C5-C6-C7-C8 121°; C6-C7-C8-O9 61°      2.41
4          C1-C2-C3-O4 120°; C2-C3-O4-C5 -70°; C3-O4-C5-C6 -169°; C5-C6-C7-C8 110°; C6-C7-C8-O9 60°   2.87
5          C1-C2-C3-O4 -13°; C2-C3-O4-C5 -80°; C3-O4-C5-C6 6°; C5-C6-C7-C8 114°; C6-C7-C8-O9 175°     2.88

C=C[C@@H](O/C=C\CCO)C(C)C:

conformer  shape                                                                                      energy above the lowest (kJ/mol)
1          C1-C2-C3-O4 125°; C2-C3-O4-C5 -72°; C3-O4-C5-C6 162°; C5-C6-C7-C8 80°; C6-C7-C8-O9 -73°    0.00
2          C1-C2-C3-O4 118°; C2-C3-O4-C5 -72°; C3-O4-C5-C6 156°; C5-C6-C7-C8 -13°; C6-C7-C8-O9 74°    0.05
3          C1-C2-C3-O4 126°; C2-C3-O4-C5 -68°; C3-O4-C5-C6 163°; C5-C6-C7-C8 -3°; C6-C7-C8-O9 69°     0.44
4          C1-C2-C3-O4 120°; C2-C3-O4-C5 -70°; C3-O4-C5-C6 -177°; C5-C6-C7-C8 96°; C6-C7-C8-O9 -180°  5.10
5          C1-C2-C3-O4 121°; C2-C3-O4-C5 -71°; C3-O4-C5-C6 -178°; C5-C6-C7-C8 -96°; C6-C7-C8-O9 180°  5.37